# Computed geometry (gas phase, Å, at the energy minimum)

## c1nc(C2CC2)cnc1C1CC1, C10H12N2

24
c1nc(C2CC2)cnc1C1CC1 C10H12N2
H -0.742 0.133 -3.586
H 0.584 0.926 -4.572
C -0.556 -0.116 1.220
C -1.180 0.938 3.481
C -0.335 -0.257 3.779
H -2.085 -0.864 2.558
N 0.539 0.644 1.115
H -0.631 -0.910 4.584
H 2.067 -1.065 -4.106
H -0.673 1.818 3.115
C 1.195 0.251 -2.544
C 1.086 0.744 -0.092
N -0.523 -0.666 -1.110
C -1.200 -0.244 2.543
C 0.314 0.257 -3.769
H -1.954 -1.387 0.183
C 1.190 -0.921 -3.495
H -2.061 1.109 4.080
C 0.567 0.100 -1.217
H 2.064 0.893 -2.563
H 0.726 -0.160 3.608
C -1.070 -0.767 0.098
H 0.708 -1.816 -3.133
H 1.973 1.360 -0.177

Rotational constants (GHz): 3.528, 0.460, 0.435

## O=C(Nc1nnon1)N[C@H]1CCc2nonc21, C7H7N7O3

24
O=C(Nc1nnon1)N[C@H]1CCc2nonc21 C7H7N7O3
N 0.513 0.298 0.157
O 3.818 -2.211 0.063
O -2.557 -2.206 1.947
H -3.786 1.087 -0.204
C -2.898 -0.730 0.463
H 0.871 -0.635 0.293
N 4.962 -1.511 -0.224
H -3.671 -0.128 -1.475
H -1.292 0.137 -1.684
C -1.730 0.773 -0.914
O 0.963 2.471 -0.314
N 2.756 -1.343 0.066
N 2.685 1.008 -0.334
N 4.670 -0.301 -0.391
C -0.886 0.576 0.382
H 3.265 1.796 -0.566
C -1.611 -0.564 1.015
C 3.302 -0.195 -0.211
H -0.964 1.468 1.007
N -1.390 -1.462 1.922
N -3.487 -1.735 1.030
C 1.330 1.323 -0.165
C -3.170 0.281 -0.603
H -1.692 1.802 -1.258

Rotational constants (GHz): 0.913, 0.258, 0.213

## C#CC/C=C(\c1ccc([N+](=O)[O-])cc1)C1CC1, C14H13NO2

30
C#CC/C=C(\c1ccc([N+](=O)[O-])cc1)C1CC1 C14H13NO2
C -1.068 2.576 -0.596
N -0.988 3.506 -2.870
H 1.718 0.586 1.991
C 0.362 0.338 -1.447
H 0.933 -0.520 -1.771
C 0.121 -1.929 0.629
H 0.229 1.045 3.910
C 0.362 -3.157 -1.494
H 0.621 -1.974 3.345
C 1.156 -3.665 -2.245
H -1.014 -0.107 3.229
H 1.899 -0.849 3.979
C -0.577 -2.518 -0.569
O -0.604 3.372 -4.022
H 0.366 1.283 -3.389
H -1.048 1.663 1.335
C 0.056 1.341 -2.357
H -1.295 -3.266 -0.231
H -1.139 -1.753 -1.103
O -1.626 4.463 -2.455
C -0.745 1.570 0.302
C 1.016 -0.971 3.371
C 0.316 -0.625 0.867
H -1.621 3.451 -0.295
C -0.041 0.433 -0.111
C 0.029 0.160 3.326
H 1.848 -4.120 -2.909
C 0.917 -0.128 2.136
H 0.476 -2.646 1.359
C -0.659 2.441 -1.915

Rotational constants (GHz): 0.662, 0.282, 0.208

## COC(=O)c1ccc2nnoc2n1, C7H5N3O3

18
COC(=O)c1ccc2nnoc2n1 C7H5N3O3
O -0.885 1.454 1.529
C -0.552 -0.987 -1.138
C 0.426 -1.691 -1.819
H -1.427 2.786 2.936
H -2.612 1.472 2.681
H -1.600 -1.100 -1.366
N 3.859 -1.369 -1.136
H -2.481 2.780 1.493
C -0.193 -0.090 -0.115
H 0.196 -2.388 -2.610
N 2.961 -1.909 -1.816
N 1.056 0.163 0.285
C 1.726 -1.434 -1.409
C 1.959 -0.525 -0.386
C -1.312 0.638 0.575
O 3.276 -0.449 -0.178
O -2.470 0.479 0.273
C -1.929 2.169 2.202

Rotational constants (GHz): 2.298, 0.476, 0.395

## NC[C@H]1CCN[C@H]1C#C[C@H]1Sc2ncncc2N1C(=O)O, C13H15N5O2S

36
NC[C@H]1CCN[C@H]1C#C[C@H]1Sc2ncncc2N1C(=O)O C13H15N5O2S
N 0.391 2.924 2.104
O 3.201 -2.489 -1.597
H -2.226 1.552 -1.186
N -1.959 -2.639 -0.969
C 0.549 2.150 0.874
C 0.402 -2.322 -2.367
C 1.049 -1.916 1.244
H 1.150 2.753 2.751
C -0.832 2.352 0.217
C 2.806 -2.327 -0.470
H -2.500 3.205 1.332
N 1.494 -2.353 -0.086
H 4.507 -2.125 0.240
H -1.262 3.265 3.360
H 1.305 -2.209 -2.945
H -0.845 1.554 3.181
S -0.639 -2.631 1.405
N -0.769 -2.383 -3.026
C -0.806 -2.554 -0.339
H -2.382 1.456 1.460
N -0.215 1.308 -1.912
H 1.685 -2.347 2.010
C 0.426 -2.405 -0.988
H 1.349 2.562 0.262
H -0.799 3.344 -0.240
H -1.237 0.342 -0.383
C 0.981 -0.460 1.296
C -0.904 2.514 2.658
C -1.800 2.377 1.416
C 0.819 0.722 1.107
H -2.803 -2.606 -2.848
O 3.610 -2.121 0.591
C -1.208 1.333 -0.840
C -1.870 -2.547 -2.306
H -0.412 0.555 -2.559
H -0.258 2.167 -2.447

Rotational constants (GHz): 0.400, 0.236, 0.204